**Reaction thermochemistry (computed, isolated molecules, 298.15 K, ±0.03 eV)**

reaction,type,heat of reaction (eV)
CSc1cnc(CO)nc1 + ClCl (chlorine) → OCc1ncc(SCCl)cn1 + Cl (hydrogen chloride),chlorination of a saturated carbon,-1.150
CSc1cnc(CO)nc1 + ClCl (chlorine) → CSc1cnc(CO)nc1Cl + Cl (hydrogen chloride),chlorination of the aromatic ring,-1.298